# Computed reaction enthalpies from bond strengths (gas phase, 298.15 K, bond dissociation enthalpies in kcal/mol, ±0.4 kcal/mol)

C=CCC(F)Cl + hydrogen, [H][H] -> C=CCCF + hydrogen chloride, Cl: ΔH -12.5 kcal/mol
  broken: C-Cl in C=CCC(F)Cl 86.0, H-H in hydrogen, [H][H] 104.1
  formed: C-H in C=CCCF 99.6, Cl-H in hydrogen chloride, Cl 103.0